Computed enthalpies of isomers of C14H23ClN4O3SSi (gas phase, 298.15 K, ±0.3 kcal/mol)

isomer,relative enthalpy (kcal/mol)
C[Si](C)(C)[C@]1(C(=O)OCCl)CSCN[C@H]1/N=C/c1c[nH]nc1CO,0.0
C[Si](C)(C)[C@]1(C(=O)OCCl)CSCN[C@@H]1/N=C/c1c[nH]nc1CO,0.2
C[Si](C)(C)[C@]1(C(=O)OCCl)CSCN[C@@H]1/N=C\c1c[nH]nc1CO,2.8
C[Si](C)(C)[C@]1(C(=O)OCCl)CSCN[C@H]1/N=C\c1c[nH]nc1CO,3.4